Heats of reaction, computed (isolated molecules, 298.15 K, machine-learned potential, ±0.6 kcal/mol)

reaction	type	heat of reaction (kcal/mol)	ΔG (kcal/mol)
COCC=CP(C)C + BrBr → COCC(Br)C(Br)P(C)C	addition of bromine to the C=C bond	-26.6	-14.6
COCC=CP(C)C + [H][H] → COCCCP(C)C	hydrogenation of the C=C bond	-28.9	-20.0
COCC=CP(C)C + C=CC=C → COCC1CC=CCC1P(C)C	Diels-Alder reaction with 1,3-butadiene	-38.1	-22.7
COCC=CP(C)C + Cl → COCC(Cl)CP(C)C	addition of hydrogen chloride to the C=C bond	-15.3	-4.1
COCC=CSC + Br → COCC(Br)CSC	addition of hydrogen bromide to the C=C bond	-17.1	-6.0
COCC=CSC + ClCl → COCC=CSCCl + Cl	chlorination of a saturated carbon	-26.7	-26.1
COCC=CSC + C → CC=CSC + COC	exchange of groups with methane	4.4	2.2
COCC=CSC + OO → COCC=CS(C)=O + O	oxidation of the sulfur atom with hydrogen peroxide	-52.1	-50.4